**Bond lengths and angles, calculated (isolated molecules, atoms numbered as in the SMILES, hydrogens last)**

C=C/C=C/C(=O)OC:

bond: length (Å)
C1=C2: 1.339
C2-C3: 1.449
C3=C4: 1.341
C4-C5: 1.474
C5=O6: 1.207
C5-O7: 1.345
O7-C8: 1.431
C1-H9: 1.082
C1-H10: 1.079
C2-H11: 1.084
C3-H12: 1.084
C4-H13: 1.081
C8-H14: 1.087
C8-H15: 1.087
C8-H16: 1.084

angle: value (degrees)
C1-C2-C3: 122.9
C2-C3-C4: 123.6
C3-C4-C5: 120.4
C4-C5-O6: 125.8
C4-C5-O7: 110.9
O6-C5-O7: 123.4
C5-O7-C8: 114.2

C=C/C=C\C(=O)OC:

bond: length (Å)
C1=C2: 1.340
C2-C3: 1.452
C3=C4: 1.345
C4-C5: 1.475
C5=O6: 1.208
C5-O7: 1.347
O7-C8: 1.430
C1-H9: 1.082
C1-H10: 1.080
C2-H11: 1.079
C3-H12: 1.085
C4-H13: 1.080
C8-H14: 1.087
C8-H15: 1.087
C8-H16: 1.084

angle: value (degrees)
C1-C2-C3: 120.8
C2-C3-C4: 127.8
C3-C4-C5: 125.0
C4-C5-O6: 127.3
C4-C5-O7: 109.8
O6-C5-O7: 122.8
C5-O7-C8: 114.3

C=C/C=C/C(C)(C)C:

bond: length (Å)
C1=C2: 1.338
C2-C3: 1.454
C3=C4: 1.340
C4-C5: 1.504
C5-C6: 1.532
C5-C7: 1.532
C5-C8: 1.524
C1-H9: 1.080
C1-H10: 1.082
C2-H11: 1.085
C3-H12: 1.084
C4-H13: 1.088
C6-H14: 1.091
C6-H15: 1.091
C6-H16: 1.090
C7-H17: 1.091
C7-H18: 1.090
C7-H19: 1.091
C8-H20: 1.090
C8-H21: 1.090
C8-H22: 1.090

angle: value (degrees)
C1-C2-C3: 123.9
C2-C3-C4: 122.9
C3-C4-C5: 127.4
C4-C5-C6: 108.4
C4-C5-C7: 108.2
C4-C5-C8: 112.4
C6-C5-C7: 108.9
C6-C5-C8: 109.4
C7-C5-C8: 109.4